**Conformers (computed, gas phase, atoms numbered as in the SMILES, hydrogens last, ±0.004 eV)**

C[S@@](=O)c1cccc(/C=C/F)c1

| conformer | shape | energy above the lowest (eV) |
| --- | --- | --- |
| 1 | C1-S2-C4-C5 76°; C7-C8-C9-C10 -162° | 0.000 |
| 2 | C1-S2-C4-C5 77°; C7-C8-C9-C10 -26° | 0.016 |
| 3 | C1-S2-C4-C5 78°; C7-C8-C9-C10 25° | 0.018 |

C[S@@](=O)c1cccc(/C=C\F)c1

| conformer | shape | energy above the lowest (eV) |
| --- | --- | --- |
| 1 | C1-S2-C4-C5 77°; C7-C8-C9-C10 -2° | 0.000 |
| 2 | C1-S2-C4-C5 -107°; C7-C8-C9-C10 174° | 0.001 |
| 3 | C1-S2-C4-C5 -102°; C7-C8-C9-C10 3° | 0.016 |
| 4 | C1-S2-C4-C5 81°; C7-C8-C9-C10 -178° | 0.030 |

CS/C=C/c1cccc(-c2ccc(C#N)cc2)c1

| conformer | shape | energy above the lowest (eV) |
| --- | --- | --- |
| 1 | C1-S2-C3-C4 151°; C3-C4-C5-C6 -12°; C8-C9-C10-C11 40° | 0.000 |
| 2 | C1-S2-C3-C4 -146°; C3-C4-C5-C6 18°; C8-C9-C10-C11 -40° | 0.000 |
| 3 | C1-S2-C3-C4 153°; C3-C4-C5-C6 169°; C8-C9-C10-C11 39° | 0.001 |
| 4 | C1-S2-C3-C4 154°; C3-C4-C5-C6 -8°; C8-C9-C10-C11 142° | 0.002 |
| 5 | C1-S2-C3-C4 -158°; C3-C4-C5-C6 177°; C8-C9-C10-C11 141° | 0.006 |